Computed conformers (isolated molecules, atoms numbered as in the SMILES, hydrogens last, from a machine-learned potential, ±0.1 kcal/mol)

**C=C(C)[C@H]1CC[C@@H](S)C1**

conformer: shape | relative energy (kcal/mol)
- 1: C1-C2-C4-C5 -120°; C6-C7-S8-H21 -179° | 0.00
- 2: C1-C2-C4-C5 112°; C6-C7-S8-H21 60° | 0.14
- 3: C1-C2-C4-C5 2°; C6-C7-S8-H21 -66° | 0.15
- 4: C1-C2-C4-C5 -122°; C6-C7-S8-H21 -64° | 0.22
- 5: C1-C2-C4-C5 111°; C6-C7-S8-H21 -62° | 0.25

**C=C(C)[C@H]1CC[C@H](c2ccc(Cl)cc2)C1**

- 1: C1-C2-C4-C5 0°; C6-C7-C8-C9 -68° | 0.00
- 2: C1-C2-C4-C5 -10°; C6-C7-C8-C9 126° | 0.33
- 3: C1-C2-C4-C5 -125°; C6-C7-C8-C9 105° | 0.40
- 4: C1-C2-C4-C5 -122°; C6-C7-C8-C9 -20° | 0.49
- 5: C1-C2-C4-C5 -108°; C6-C7-C8-C9 -50° | 0.71

**C=C(C)[C@H]1CC[C@H](c2ccc(OC)cc2)C1**

- 1: C1-C2-C4-C5 0°; C6-C7-C8-C9 112°; C10-C11-O12-C13 0° | 0.00
- 2: C1-C2-C4-C5 0°; C6-C7-C8-C9 -69°; C10-C11-O12-C13 -1° | 0.20
- 3: C1-C2-C4-C5 130°; C6-C7-C8-C9 111°; C10-C11-O12-C13 0° | 0.26
- 4: C1-C2-C4-C5 130°; C6-C7-C8-C9 110°; C10-C11-O12-C13 179° | 0.44
- 5: C1-C2-C4-C5 -121°; C6-C7-C8-C9 169°; C10-C11-O12-C13 -179° | 0.50

**C=C(C)[C@H]1CC[C@@H](c2ccc(OC)cc2)C1**

- 1: C1-C2-C4-C5 -120°; C6-C7-C8-C9 55°; C10-C11-O12-C13 180° | 0.00
- 2: C1-C2-C4-C5 -121°; C6-C7-C8-C9 -119°; C10-C11-O12-C13 179° | 0.04
- 3: C1-C2-C4-C5 1°; C6-C7-C8-C9 -128°; C10-C11-O12-C13 0° | 0.16
- 4: C1-C2-C4-C5 121°; C6-C7-C8-C9 52°; C10-C11-O12-C13 180° | 0.27
- 5: C1-C2-C4-C5 2°; C6-C7-C8-C9 53°; C10-C11-O12-C13 0° | 0.32